Binding of pairs of molecules (calculated, gas phase, best geometry found, against the relaxed molecules far apart, from a machine-learned potential, ±0.4 kJ/mol)

pair                    energy gained on contact (kJ/mol)  closest contact
N with Clc1ccccc1       12.8                               N···H 2.46 Å
O=CCCCO with CCl        13.7                               O···H 2.36 Å
ClCCC1CC1 with C1CCOC1  20.6                               H···O 2.29 Å
CCO with CS(C)=O        42.1                               H···O 1.83 Å